Bonds broken and formed, computed (gas phase, 298.15 K, bond dissociation enthalpies in kJ/mol, ±1.8 kJ/mol)

CC(=O)NCBr + S (hydrogen sulfide) -> CC(=O)NS + CBr (bromomethane): ΔH 55.8 kJ/mol
  broken: N-C in CC(=O)NCBr 399.8, S-H in S (hydrogen sulfide) 380.5
  formed: N-S in CC(=O)NS 303.6, C-H in CBr (bromomethane) 420.9

CC(=O)NCF + F (hydrogen fluoride) -> FF (fluorine) + CNC(C)=O (N-methylacetamide): ΔH 475.3 kJ/mol
  broken: F-C in CC(=O)NCF 457.3, F-H in F (hydrogen fluoride) 570.3
  formed: F-F in FF (fluorine) 160.4, C-H in CNC(C)=O (N-methylacetamide) 391.9

CC(C)CNC(=O)CN + ClCl (chlorine) -> CC(C)Cl + NCC(=O)NCCl: ΔH -99.2 kJ/mol
  broken: C-C in CC(C)CNC(=O)CN 341.9, Cl-Cl in ClCl (chlorine) 242.0
  formed: C-Cl in CC(C)Cl 356.8, C-Cl in NCC(=O)NCCl 326.3